Enthalpies of isomers (computed, gas phase, 298.15 K):

C11H18N6O5S2 (±0.3 kcal/mol)

{"isomer": "CC(=O)[C@](/C=N/O)(CC=O)Sc1nc(S(C)(=O)=O)[nH]c1[C@H](N)NN", "enthalpy_above_the_lowest_of_these_kcal_per_mol": 0.0}
{"isomer": "CC(=O)[C@](/C=N/O)(CC=O)Sc1nc(S(C)(=O)=O)[nH]c1[C@@H](N)NN", "enthalpy_above_the_lowest_of_these_kcal_per_mol": 0.5}
{"isomer": "CC(=O)[C@](/C=N\\O)(CC=O)Sc1nc(S(C)(=O)=O)[nH]c1[C@H](N)NN", "enthalpy_above_the_lowest_of_these_kcal_per_mol": 1.0}
{"isomer": "CC(=O)[C@](/C=N\\O)(CC=O)Sc1nc(S(C)(=O)=O)[nH]c1[C@@H](N)NN", "enthalpy_above_the_lowest_of_these_kcal_per_mol": 1.0}

C11H11NO3 (±0.2 kcal/mol)

{"isomer": "Cc1ccc([C@H](C=O)/C=C/[N+](=O)[O-])cc1", "enthalpy_above_the_lowest_of_these_kcal_per_mol": 0.0}
{"isomer": "Cc1ccc([C@H](C=O)/C=C\\[N+](=O)[O-])cc1", "enthalpy_above_the_lowest_of_these_kcal_per_mol": 0.9}

C9H13F3O (±0.6 kcal/mol)

{"isomer": "CC(=O)[C@H]1CCCC[C@@H]1C(F)(F)F", "enthalpy_above_the_lowest_of_these_kcal_per_mol": 0.0}
{"isomer": "CC(=O)C[C@H]1CC[C@@H](C(F)(F)F)C1", "enthalpy_above_the_lowest_of_these_kcal_per_mol": 2.9}
{"isomer": "FC(F)(F)O[C@H]1C[C@@H]2CCC[C@@H]2C1", "enthalpy_above_the_lowest_of_these_kcal_per_mol": 5.1}
{"isomer": "OCC[C@H]1CCC=C[C@@H]1C(F)(F)F", "enthalpy_above_the_lowest_of_these_kcal_per_mol": 19.7}
{"isomer": "C=CC[C@H]1CC[C@@H](OC(F)(F)F)C1", "enthalpy_above_the_lowest_of_these_kcal_per_mol": 22.5}

C9H16N2O (±0.5 kcal/mol)

{"isomer": "CC(=O)NC[C@H](C#N)C(C)(C)C", "enthalpy_above_the_lowest_of_these_kcal_per_mol": 0.0}
{"isomer": "CC(C)(C)CC(=O)NCCC#N", "enthalpy_above_the_lowest_of_these_kcal_per_mol": 1.2}
{"isomer": "CC[C@H](CCC#N)CNC(C)=O", "enthalpy_above_the_lowest_of_these_kcal_per_mol": 2.7}
{"isomer": "CC(C)(C)CN(C=O)CCC#N", "enthalpy_above_the_lowest_of_these_kcal_per_mol": 10.2}
{"isomer": "CO/C(CC(C)C)=N/CCC#N", "enthalpy_above_the_lowest_of_these_kcal_per_mol": 27.1}
{"isomer": "CO/C(CC#N)=N/CC(C)(C)C", "enthalpy_above_the_lowest_of_these_kcal_per_mol": 28.1}
{"isomer": "C/N=C(\\CC1CCC1)NC(C)=O", "enthalpy_above_the_lowest_of_these_kcal_per_mol": 28.3}
{"isomer": "CO/C(CC(C)(C)C)=N/CC#N", "enthalpy_above_the_lowest_of_these_kcal_per_mol": 29.7}
{"isomer": "C#CCNC(=O)NCC(C)(C)C", "enthalpy_above_the_lowest_of_these_kcal_per_mol": 36.5}
{"isomer": "C#CCC/C(=N\\CN(C)C)OC", "enthalpy_above_the_lowest_of_these_kcal_per_mol": 78.2}
{"isomer": "CC#CC/N=C(\\CN(C)C)OC", "enthalpy_above_the_lowest_of_these_kcal_per_mol": 79.3}
{"isomer": "C#CCC/N=C(\\CN(C)C)OC", "enthalpy_above_the_lowest_of_these_kcal_per_mol": 80.3}

C8H10F3NOS (±0.6 kcal/mol)

{"isomer": "CC[C@H]1O[C@H](C#N)C[C@@H](C(F)(F)F)S1", "enthalpy_above_the_lowest_of_these_kcal_per_mol": 0.0}
{"isomer": "C=C[C@H](NC(C)=O)S/C=C/C(F)(F)F", "enthalpy_above_the_lowest_of_these_kcal_per_mol": 6.3}

C5H11NO4 (±0.5 kcal/mol)

{"isomer": "NC[C@H](O)[C@@H](O)CC(=O)O", "enthalpy_above_the_lowest_of_these_kcal_per_mol": 0.0}
{"isomer": "COC[C@H](O)[C@H](O)C(N)=O", "enthalpy_above_the_lowest_of_these_kcal_per_mol": 11.1}
{"isomer": "CN(C)COC(=O)COO", "enthalpy_above_the_lowest_of_these_kcal_per_mol": 81.0}
{"isomer": "COCNC(=O)COOC", "enthalpy_above_the_lowest_of_these_kcal_per_mol": 84.9}
{"isomer": "COC[C@H](CO)C[N+](=O)[O-]", "enthalpy_above_the_lowest_of_these_kcal_per_mol": 87.6}
{"isomer": "COOCCCC[N+](=O)[O-]", "enthalpy_above_the_lowest_of_these_kcal_per_mol": 141.4}

C13H17NOSi (±0.3 kcal/mol)

{"isomer": "C=C/C=C(/C(=O)[Si](C)(C)C)c1ccncc1", "enthalpy_above_the_lowest_of_these_kcal_per_mol": 0.0}
{"isomer": "C=C/C=C(\\C(=O)[Si](C)(C)C)c1ccncc1", "enthalpy_above_the_lowest_of_these_kcal_per_mol": 0.8}

C6H10OS (±0.4 kcal/mol)

{"isomer": "C=C[C@H](O)/C=C\\SC", "enthalpy_above_the_lowest_of_these_kcal_per_mol": 0.0}
{"isomer": "C=CO[C@H](C)/C=C\\S", "enthalpy_above_the_lowest_of_these_kcal_per_mol": 0.9}
{"isomer": "O[C@H](S)/C=C/C1CC1", "enthalpy_above_the_lowest_of_these_kcal_per_mol": 3.6}
{"isomer": "C=COC/C=C\\SC", "enthalpy_above_the_lowest_of_these_kcal_per_mol": 6.1}
{"isomer": "S/C=C\\OCC1CC1", "enthalpy_above_the_lowest_of_these_kcal_per_mol": 11.3}